Electron affinities of radicals (calculated, isolated molecules, 298.15 K, from a machine-learned potential, ±0.02 eV)

radical: anion | electron affinity (eV)
[O]B(O)C1C=CC=CC=C1: [O-]B(O)C1C=CC=CC=C1 | 3.329